**Conformers of CN(/C(=N\OCCO)[C@@]1([C@@H](CO)C(N)=O)CCCCN1)[C@@H](F)NO (calculated, gas phase, atoms numbered as in the SMILES, hydrogens last, machine-learned potential, ±0.1 kcal/mol)**

{"conformer": "1", "shape": "C1-N2-C3-N4 71°; C3-N4-O5-C6 180°; N4-O5-C6-C7 -64°; O5-C6-C7-O8 78°; C6-C7-O8-H32 -41°; hydrogen bond O8-H···N4 2.04 Å; hydrogen bond N14-H···O12 2.09 Å; hydrogen bond O24-H···N20 1.76 Å", "delta_e_kcal_per_mol": 0.00}
{"conformer": "2", "shape": "C1-N2-C3-N4 57°; C3-N4-O5-C6 -158°; N4-O5-C6-C7 -54°; O5-C6-C7-O8 81°; C6-C7-O8-H32 -50°; hydrogen bond O8-H···N4 2.07 Å; hydrogen bond O12-H···N20 1.95 Å; hydrogen bond N23-H···O5 2.17 Å", "delta_e_kcal_per_mol": 2.19}
{"conformer": "3", "shape": "C1-N2-C3-N4 -87°; C3-N4-O5-C6 -179°; N4-O5-C6-C7 -65°; O5-C6-C7-O8 77°; C6-C7-O8-H32 -39°; hydrogen bond O8-H···N4 2.03 Å; hydrogen bond N14-H···O12 2.12 Å; hydrogen bond N23-H···O5 2.17 Å", "delta_e_kcal_per_mol": 2.53}
{"conformer": "4", "shape": "C1-N2-C3-N4 59°; C3-N4-O5-C6 177°; N4-O5-C6-C7 72°; O5-C6-C7-O8 177°; C6-C7-O8-H32 -70°; C3 on C9 equatorial; C10 on C9 axial; hydrogen bond O12-H···O15 1.95 Å; hydrogen bond O24-H···N20 1.78 Å", "delta_e_kcal_per_mol": 3.50}
{"conformer": "5", "shape": "C1-N2-C3-N4 -55°; C3-N4-O5-C6 -176°; N4-O5-C6-C7 -175°; O5-C6-C7-O8 -61°; C6-C7-O8-H32 72°; hydrogen bond O12-H···O15 1.91 Å; hydrogen bond N20-H···N4 2.05 Å; hydrogen bond N23-H···O5 2.17 Å", "delta_e_kcal_per_mol": 5.10}